**Bond lengths and angles (calculated, gas phase, atoms numbered as in the SMILES, hydrogens last)**

**CCc1ccc(C(C)(C)C)c(CSc2ccc3c(c2)CC3)c1S**

bond: length (Å)
C1-C2: 1.528
C2-C3: 1.505
C3:C4: 1.387
C4:C5: 1.386
C5:C6: 1.396
C6-C7: 1.540
C7-C8: 1.537
C7-C9: 1.535
C7-C10: 1.534
C6:C11: 1.416
C11-C12: 1.503
C12-S13: 1.832
S13-C14: 1.773
C14:C15: 1.401
C15:C16: 1.399
C16:C17: 1.382
C17:C18: 1.391
C18:C19: 1.380
C18-C20: 1.518
C20-C21: 1.573
C11:C22: 1.413
C22-S23: 1.781
C22:C3: 1.401
C19:C14: 1.404
C21-C17: 1.518
C1-H24: 1.089
C1-H25: 1.089
C1-H26: 1.090
C2-H27: 1.091
C2-H28: 1.090
C4-H29: 1.083
C5-H30: 1.077
C8-H31: 1.091
C8-H32: 1.090
C8-H33: 1.087
C9-H34: 1.085
C9-H35: 1.091
C9-H36: 1.091
C10-H37: 1.090
C10-H38: 1.090
C10-H39: 1.090
C12-H40: 1.090
C12-H41: 1.081
C15-H42: 1.082
C16-H43: 1.081
C19-H44: 1.082
C20-H45: 1.088
C20-H46: 1.088
C21-H47: 1.088
C21-H48: 1.089
S23-H49: 1.345

angle: value (degrees)
C1-C2-C3: 111.8
C2-C3-C4: 119.4
C2-C3-C22: 123.2
C4-C3-C22: 117.3
C3-C4-C5: 121.5
C4-C5-C6: 122.4
C5-C6-C7: 118.7
C5-C6-C11: 117.1
C7-C6-C11: 124.1
C6-C7-C8: 110.1
C6-C7-C9: 112.4
C6-C7-C10: 111.6
C8-C7-C9: 111.4
C8-C7-C10: 105.7

**Cl[C@@H]1CCCC[C@H]1Br**

bond: length (Å)
Cl1-C2: 1.807
C2-C3: 1.520
C3-C4: 1.524
C4-C5: 1.525
C5-C6: 1.524
C6-C7: 1.519
C7-Br8: 1.967
C7-C2: 1.523
C2-H9: 1.086
C3-H10: 1.089
C3-H11: 1.093
C4-H12: 1.092
C4-H13: 1.090
C5-H14: 1.090
C5-H15: 1.092
C6-H16: 1.093
C6-H17: 1.089
C7-H18: 1.085

angle: value (degrees)
Cl1-C2-C3: 110.0
Cl1-C2-C7: 107.0
C3-C2-C7: 113.2
C2-C3-C4: 112.3
C3-C4-C5: 110.9
C4-C5-C6: 110.9
C5-C6-C7: 112.5
C6-C7-Br8: 110.2
C6-C7-C2: 113.3
Br8-C7-C2: 107.4

**O=C(/C=C/O)CBr**

bond: length (Å)
O1=C2: 1.216
C2-C3: 1.467
C3=C4: 1.340
C4-O5: 1.342
C2-C6: 1.515
C6-Br7: 1.943
C3-H8: 1.082
C4-H9: 1.080
O5-H10: 0.962
C6-H11: 1.083
C6-H12: 1.087

angle: value (degrees)
O1-C2-C3: 123.9
O1-C2-C6: 119.1
C3-C2-C6: 117.1
C2-C3-C4: 119.2
C3-C4-O5: 126.3
C2-C6-Br7: 111.0

**O=C(/C=C\O)CBr**

bond: length (Å)
O1=C2: 1.235
C2-C3: 1.443
C3=C4: 1.356
C4-O5: 1.321
C2-C6: 1.509
C6-Br7: 1.941
C3-H8: 1.078
C4-H9: 1.082
O5-H10: 0.987
C6-H11: 1.086
C6-H12: 1.083

angle: value (degrees)
O1-C2-C3: 122.6
O1-C2-C6: 118.5
C3-C2-C6: 118.8
C2-C3-C4: 119.9
C3-C4-O5: 124.7
C2-C6-Br7: 110.3

**CC(=O)N[C@@H](O)CCS(=O)(=O)C[C@@]1(C)CCNC[C@@H]1N**

bond: length (Å)
C1-C2: 1.505
C2=O3: 1.228
C2-N4: 1.351
N4-C5: 1.449
C5-O6: 1.406
C5-C7: 1.517
C7-C8: 1.535
C8-S9: 1.779
S9=O10: 1.446
S9=O11: 1.434
S9-C12: 1.786
C12-C13: 1.537
C13-C14: 1.529
C13-C15: 1.539
C15-C16: 1.524
C16-N17: 1.457
N17-C18: 1.453
C18-C19: 1.532
C19-N20: 1.455
C19-C13: 1.559
C1-H21: 1.088
C1-H22: 1.088
C1-H23: 1.088
N4-H24: 1.011
C5-H25: 1.093
O6-H26: 0.968
C7-H27: 1.087
C7-H28: 1.091
C8-H29: 1.087
C8-H30: 1.088
C12-H31: 1.093
C12-H32: 1.092
C14-H33: 1.088
C14-H34: 1.090
C14-H35: 1.091
C15-H36: 1.096
C15-H37: 1.089
C16-H38: 1.090
C16-H39: 1.092
N17-H40: 1.013
C18-H41: 1.094
C18-H42: 1.088
C19-H43: 1.096
N20-H44: 1.011
N20-H45: 1.010

angle: value (degrees)
C1-C2-O3: 122.1
C1-C2-N4: 116.3
O3-C2-N4: 121.6
C2-N4-C5: 119.6
N4-C5-O6: 111.2
N4-C5-C7: 110.8
O6-C5-C7: 107.6
C5-C7-C8: 112.3
C7-C8-S9: 111.2
C8-S9-O10: 108.5
C8-S9-O11: 107.6
C8-S9-C12: 105.1
O10-S9-O11: 118.2
O10-S9-C12: 109.9

**CC(=O)N[C@@H](O)CCS(=O)(=O)C[C@@]1(C)CCNC[C@H]1N**

bond: length (Å)
C1-C2: 1.507
C2=O3: 1.221
C2-N4: 1.358
N4-C5: 1.438
C5-O6: 1.417
C5-C7: 1.524
C7-C8: 1.527
C8-S9: 1.782
S9=O10: 1.442
S9=O11: 1.438
S9-C12: 1.793
C12-C13: 1.535
C13-C14: 1.532
C13-C15: 1.541
C15-C16: 1.523
C16-N17: 1.458
N17-C18: 1.460
C18-C19: 1.530
C19-N20: 1.466
C19-C13: 1.545
C1-H21: 1.087
C1-H22: 1.087
C1-H23: 1.088
N4-H24: 1.006
C5-H25: 1.089
O6-H26: 0.960
C7-H27: 1.091
C7-H28: 1.091
C8-H29: 1.091
C8-H30: 1.088
C12-H31: 1.091
C12-H32: 1.090
C14-H33: 1.087
C14-H34: 1.087
C14-H35: 1.092
C15-H36: 1.093
C15-H37: 1.093
C16-H38: 1.099
C16-H39: 1.090
N17-H40: 1.010
C18-H41: 1.090
C18-H42: 1.098
C19-H43: 1.090
N20-H44: 1.015
N20-H45: 1.014

angle: value (degrees)
C1-C2-O3: 121.5
C1-C2-N4: 115.5
O3-C2-N4: 123.0
C2-N4-C5: 123.8
N4-C5-O6: 105.6
N4-C5-C7: 110.9
O6-C5-C7: 111.1
C5-C7-C8: 111.7
C7-C8-S9: 108.7
C8-S9-O10: 107.4
C8-S9-O11: 107.2
C8-S9-C12: 104.8
O10-S9-O11: 118.3
O10-S9-C12: 111.2